# Conformers (calculated, isolated molecules, atoms numbered as in the SMILES, hydrogens last, ±0.1 kcal/mol)

## O=[N+]([O-])C/N=C/CBr

conformer	shape	relative energy (kcal/mol)
1	O1-N2-C4-N5 -140°; N2-C4-N5-C6 -102°; N5-C6-C7-Br8 122°	0.00
2	O1-N2-C4-N5 38°; N2-C4-N5-C6 -120°; N5-C6-C7-Br8 -121°	0.50

## CO[C@@](O)(C[S@@](C)=O)C(F)(F)F

conformer	shape	relative energy (kcal/mol)
1	C1-O2-C3-O4 49°; O2-C3-O4-H16 76°; O2-C3-C5-S6 -57°; C3-C5-S6-C7 -165°; O2-C3-C9-F10 71°; hydrogen bond O4-H···O8 1.83 Å	0.00
2	C1-O2-C3-O4 177°; O2-C3-O4-H16 74°; O2-C3-C5-S6 -50°; C3-C5-S6-C7 -165°; O2-C3-C9-F10 -69°; hydrogen bond O4-H···O8 1.87 Å	5.06
3	C1-O2-C3-O4 39°; O2-C3-O4-H16 158°; O2-C3-C5-S6 -167°; C3-C5-S6-C7 -92°; O2-C3-C9-F10 -67°; hydrogen bond O4-H···O8 1.76 Å	5.24
4	C1-O2-C3-O4 -39°; O2-C3-O4-H16 161°; O2-C3-C5-S6 -166°; C3-C5-S6-C7 -93°; O2-C3-C9-F10 -68°; hydrogen bond O4-H···O8 1.74 Å	5.43
5	C1-O2-C3-O4 -61°; O2-C3-O4-H16 -56°; O2-C3-C5-S6 48°; C3-C5-S6-C7 167°; O2-C3-C9-F10 -174°	5.48

## CO[P@@H]CCC(=O)O

conformer	shape	relative energy (kcal/mol)
1	C1-O2-P3-C4 104°; O2-P3-C4-C5 36°; P3-C4-C5-C6 -78°; C4-C5-C6-O7 -25°; C5-C6-O8-H17 177°	0.00
2	C1-O2-P3-C4 -59°; O2-P3-C4-C5 -77°; P3-C4-C5-C6 82°; C4-C5-C6-O7 30°; C5-C6-O8-H17 -177°	0.03
3	C1-O2-P3-C4 166°; O2-P3-C4-C5 49°; P3-C4-C5-C6 -180°; C4-C5-C6-O7 -1°; C5-C6-O8-H17 180°	0.77
4	C1-O2-P3-C4 171°; O2-P3-C4-C5 52°; P3-C4-C5-C6 77°; C4-C5-C6-O7 15°; C5-C6-O8-H17 -178°	0.86
5	C1-O2-P3-C4 112°; O2-P3-C4-C5 49°; P3-C4-C5-C6 78°; C4-C5-C6-O7 11°; C5-C6-O8-H17 -179°	1.05

## C/C=C/[C@@H]1C[C@@H]1c1ccc(C)cc1

conformer	shape	relative energy (kcal/mol)
1	C2-C3-C4-C5 -146°; C5-C6-C7-C8 42°	0.00
2	C2-C3-C4-C5 -18°; C5-C6-C7-C8 28°	1.15
3	C2-C3-C4-C5 -23°; C5-C6-C7-C8 24°	1.16
4	C2-C3-C4-C5 -26°; C5-C6-C7-C8 27°	1.18
5	C2-C3-C4-C5 -20°; C5-C6-C7-C8 -153°	1.19

## C/C=C/[C@@H]1C[C@H]1c1ccc(C)cc1

conformer	shape	relative energy (kcal/mol)
1	C2-C3-C4-C5 -18°; C5-C6-C7-C8 32°	0.00
2	C2-C3-C4-C5 -146°; C5-C6-C7-C8 -45°	0.03
3	C2-C3-C4-C5 -146°; C5-C6-C7-C8 -57°	0.12
4	C2-C3-C4-C5 96°; C5-C6-C7-C8 -146°	0.46

## C/C=C\[C@@H]1C[C@@H]1c1ccc(C)cc1

conformer	shape	relative energy (kcal/mol)
1	C2-C3-C4-C5 -146°; C5-C6-C7-C8 -147°	0.00
2	C2-C3-C4-C5 -148°; C5-C6-C7-C8 35°	0.03
3	C2-C3-C4-C5 -144°; C5-C6-C7-C8 -149°	0.06
4	C2-C3-C4-C5 -146°; C5-C6-C7-C8 -154°	0.11
5	C2-C3-C4-C5 -66°; C5-C6-C7-C8 23°	1.65